Computed interaction energies (isolated molecules, molecules kept rigid in the shapes that they have in contact, zero with the same shapes far apart, ±0.1 kcal/mol)

trimethylamine, CN(C)C and hydrogen sulfide, S, N···S

distance (Å),interaction energy (kcal/mol)
2.98,-2.2
3.18,-4.5
3.38,-5.1
3.58,-4.8
3.78,-4.2
4.08,-3.1
4.38,-2.3
4.88,-1.3
5.38,-0.8
6.38,-0.3
7.38,-0.2
9.38,-0.1

methylammonium, C[NH3+] and carbon disulfide, S=C=S, H···S

distance (Å),interaction energy (kcal/mol)
1.92,-4.2
2.12,-7.7
2.32,-8.5
2.52,-8.0
2.72,-7.1
3.02,-5.6
3.32,-4.3
3.82,-2.8
4.32,-1.9
5.32,-1.0
6.32,-0.5
8.32,-0.2

O=C/C=C/CBr and toluene, Cc1ccccc1, Br···C

distance (Å),interaction energy (kcal/mol)
3.48,-4.0
3.68,-6.0
3.88,-6.5
4.08,-6.2
4.28,-5.6
4.58,-4.5
4.88,-3.5
5.38,-2.2
5.88,-1.4
6.88,-0.6
7.88,-0.2
9.88,0.0

Nc1cccs1 and hydrogen chloride, Cl, N···H

distance (Å),interaction energy (kcal/mol)
1.42,-3.3
1.62,-7.3
1.82,-8.2
2.02,-7.7
2.22,-6.7
2.52,-5.1
2.82,-3.7
3.32,-2.1
3.82,-1.2
4.82,-0.5
5.82,-0.2
7.82,-0.1

aniline, Nc1ccccc1 and carbon disulfide, S=C=S, C···S

distance (Å),interaction energy (kcal/mol)
3.25,-1.4
3.45,-2.9
3.65,-3.2
3.85,-3.0
4.05,-2.6
4.35,-2.0
4.65,-1.4
5.15,-0.8
5.65,-0.4
6.65,-0.2
7.65,-0.1
9.65,0.0

C=C[C@@H](F)CC and acetamide, CC(N)=O, C···O

distance (Å),interaction energy (kcal/mol)
2.82,-3.1
3.02,-6.6
3.22,-7.4
3.42,-7.0
3.62,-6.1
3.92,-4.8
4.22,-3.6
4.72,-2.3
5.22,-1.5
6.22,-0.7
7.22,-0.4
9.22,-0.2